Reaction thermochemistry, computed (gas phase, 298.15 K, ±0.03 eV)

| reaction | heat of reaction (eV) | ΔG (eV) |
| --- | --- | --- |
| C=Cc1ccc(C(=O)c2nc3c(o2)CC3)[nH]1 + O[N+](=O)[O-] ⇌ C=Cc1[nH]c(C(=O)c2nc3c(o2)CC3)cc1[N+](=O)[O-] + O | -1.257 | -1.191 |
| C=Cc1ccc(C(=O)c2nc3c(o2)CC3)[nH]1 + Cl ⇌ O=C(c1ccc(CCCl)[nH]1)c1nc2c(o1)CC2 | -0.506 | -0.032 |
| Cc1nc(C(N)=O)c[nH]1 + ClCl ⇌ Cc1nc(C(N)=O)c(Cl)[nH]1 + Cl | -1.060 | -1.039 |
| Cc1nc(C(N)=O)c[nH]1 + C ⇌ Cc1c[nH]c(C)n1 + NC=O | 0.533 | 0.420 |